# Calculated conformers of O=C(O)Cc1cc(C2CCC2)on1 (isolated molecules, atoms numbered as in the SMILES, hydrogens last, ±0.004 eV)

conformer  shape                                                                  energy above the lowest (eV)
1          O1-C2-O3-H14 1°; O1-C2-C4-C5 17°; C2-C4-C5-C6 -51°; C6-C7-C8-C9 -126°  0.000
2          O1-C2-O3-H14 0°; O1-C2-C4-C5 -11°; C2-C4-C5-C6 55°; C6-C7-C8-C9 2°     0.015
3          O1-C2-O3-H14 -1°; O1-C2-C4-C5 117°; C2-C4-C5-C6 61°; C6-C7-C8-C9 130°  0.035
4          O1-C2-O3-H14 0°; O1-C2-C4-C5 -12°; C2-C4-C5-C6 54°; C6-C7-C8-C9 -1°    0.040